## Conformers of C#CCN(C)C(=O)CO, computed (gas phase, atoms numbered as in the SMILES, hydrogens last, ±0.1 kcal/mol)

{"conformer": "1", "shape": "C2-C3-N4-C5 -63°; C3-N4-C6-O7 7°; N4-C6-C8-O9 -178°; C6-C8-O9-H18 -1°; hydrogen bond O9-H···O7 1.95 Å", "delta_e_kcal_per_mol": 0.00}
{"conformer": "2", "shape": "C2-C3-N4-C5 65°; C3-N4-C6-O7 1°; N4-C6-C8-O9 179°; C6-C8-O9-H18 1°; hydrogen bond O9-H···O7 1.94 Å", "delta_e_kcal_per_mol": 0.08}
{"conformer": "3", "shape": "C2-C3-N4-C5 -75°; C3-N4-C6-O7 -170°; N4-C6-C8-O9 179°; C6-C8-O9-H18 0°; hydrogen bond O9-H···O7 1.95 Å", "delta_e_kcal_per_mol": 0.24}
{"conformer": "4", "shape": "C2-C3-N4-C5 77°; C3-N4-C6-O7 168°; N4-C6-C8-O9 -60°; C6-C8-O9-H18 -66°", "delta_e_kcal_per_mol": 4.08}
{"conformer": "5", "shape": "C2-C3-N4-C5 65°; C3-N4-C6-O7 -5°; N4-C6-C8-O9 -65°; C6-C8-O9-H18 -65°", "delta_e_kcal_per_mol": 4.40}